Hydrolysis of the C(=O)-N bond with O by substituent (calculated, isolated molecules, 298.15 K, ±0.7 kcal/mol)

{"substituent": "chloro", "molecule": "C#Cc1cccc(C(=O)NCCl)c1", "product": "C#Cc1cccc(C(=O)O)c1 + NCCl", "reaction_enthalpy_kcal_per_mol": 0.7}
{"substituent": "trifluoromethyl", "molecule": "C#Cc1cccc(C(=O)NCC(F)(F)F)c1", "product": "C#Cc1cccc(C(=O)O)c1 + NCC(F)(F)F", "reaction_enthalpy_kcal_per_mol": 2.7}
{"substituent": "nitro", "molecule": "C#Cc1cccc(C(=O)NC[N+](=O)[O-])c1", "product": "C#Cc1cccc(C(=O)O)c1 + NC[N+](=O)[O-]", "reaction_enthalpy_kcal_per_mol": 3.2}
{"substituent": "ethynyl", "molecule": "C#CCNC(=O)c1cccc(C#C)c1", "product": "C#CCN + C#Cc1cccc(C(=O)O)c1", "reaction_enthalpy_kcal_per_mol": 4.2}
{"substituent": "acetoxy", "molecule": "C#Cc1cccc(C(=O)NCOC(C)=O)c1", "product": "C#Cc1cccc(C(=O)O)c1 + CC(=O)OCN", "reaction_enthalpy_kcal_per_mol": 4.3}
{"substituent": "methylthio", "molecule": "C#Cc1cccc(C(=O)NCSC)c1", "product": "C#Cc1cccc(C(=O)O)c1 + CSCN", "reaction_enthalpy_kcal_per_mol": 5.1}
{"substituent": "carboxy", "molecule": "C#Cc1cccc(C(=O)NCC(=O)O)c1", "product": "C#Cc1cccc(C(=O)O)c1 + NCC(=O)O", "reaction_enthalpy_kcal_per_mol": 5.1}
{"substituent": "methoxycarbonyl", "molecule": "C#Cc1cccc(C(=O)NCC(=O)OC)c1", "product": "C#Cc1cccc(C(=O)O)c1 + COC(=O)CN", "reaction_enthalpy_kcal_per_mol": 5.6}
{"substituent": "formyl", "molecule": "C#Cc1cccc(C(=O)NCC=O)c1", "product": "C#Cc1cccc(C(=O)O)c1 + NCC=O", "reaction_enthalpy_kcal_per_mol": 5.8}
{"substituent": "H", "molecule": "C#Cc1cccc(C(=O)NC)c1", "product": "C#Cc1cccc(C(=O)O)c1 + CN", "reaction_enthalpy_kcal_per_mol": 5.9}
{"substituent": "ethyl", "molecule": "C#Cc1cccc(C(=O)NCCC)c1", "product": "C#Cc1cccc(C(=O)O)c1 + CCCN", "reaction_enthalpy_kcal_per_mol": 6.3}
{"substituent": "isopropyl", "molecule": "C#Cc1cccc(C(=O)NCC(C)C)c1", "product": "C#Cc1cccc(C(=O)O)c1 + CC(C)CN", "reaction_enthalpy_kcal_per_mol": 6.7}